A relaxed molecule, calculated positions (Å). Atoms in the order of the SMILES, hydrogens last

# CC(=O)CN(C(=O)O)[Si](C)(C)C

atom x y z
C1 -1.593 -3.339 0.020
C2 -1.260 -1.874 -0.014
O3 -2.038 -1.029 -0.390
C4 0.145 -1.509 0.443
N5 0.291 -0.105 0.771
C6 -0.136 0.187 2.030
O7 -0.568 -0.601 2.842
O8 -0.008 1.509 2.306
Si9 0.588 1.139 -0.467
C10 -0.894 2.237 -0.670
C11 0.905 0.205 -2.047
C12 2.102 2.115 -0.011
H13 -1.685 -3.649 1.061
H14 -2.528 -3.523 -0.499
H15 -0.790 -3.927 -0.424
H16 0.829 -1.777 -0.363
H17 0.403 -2.117 1.309
H18 -0.348 1.618 3.200
H19 -0.732 2.935 -1.493
H20 -1.776 1.636 -0.891
H21 -1.085 2.816 0.232
H22 1.082 0.928 -2.846
H23 0.050 -0.405 -2.340
H24 1.789 -0.432 -1.989
H25 2.968 1.463 0.111
H26 2.335 2.837 -0.796
H27 1.954 2.661 0.919